**Electron affinities of radicals, computed (isolated molecules, 298.15 K, ±2 kJ/mol)**

| radical | anion | electron affinity (kJ/mol) |
| --- | --- | --- |
| O=C[C](O)C(=O)OCC1CC1 | O=C[C-](O)C(=O)OCC1CC1 | 224 |
| O=CC(O)C(=O)O[CH]C(=O)O | O=CC(O)C(=O)O[CH-]C(=O)O | 228 |
| O=CCOC(=O)[C](O)C(F)(F)F | O=CCOC(=O)[C-](O)C(F)(F)F | 236 |
| O=C[CH]OC(=O)C(O)C(F)(F)F | O=C[CH-]OC(=O)C(O)C(F)(F)F | 239 |
| O=C[C](O)C(=O)OCC(=O)O | O=C[C-](O)C(=O)OCC(=O)O | 243 |
| O=C[C](O)C(=O)OCF | O=C[C-](O)C(=O)OCF | 251 |
| O=C[C](O)C(=O)OCCO | O=C[C-](O)C(=O)OCCO | 256 |
| O=C[C](O)C(=O)OCCl | O=C[C-](O)C(=O)OCCl | 256 |
| O=CCOC(=O)[C](O)C=O | O=CCOC(=O)[C-](O)C=O | 256 |
| O=C[C](O)C(=O)OCC(F)(F)F | O=C[C-](O)C(=O)OCC(F)(F)F | 257 |
| O=C[CH]OC(=O)C(O)C=O | O=C[CH-]OC(=O)C(O)C=O | 259 |
| O=CCOC(=O)[C](O)C(=O)O | O=CCOC(=O)[C-](O)C(=O)O | 260 |
| O=C[C](O)C(=O)OCBr | O=C[C-](O)C(=O)OCBr | 260 |
| [O]CCOC(=O)C(O)C=O | O=CC(O)C(=O)OCC[O-] | 265 |
| O=C[C](O)C(=O)OC[N+](=O)[O-] | O=C[C-](O)C(=O)OC[N+](=O)[O-] | 273 |
| [O]C(C=O)C(=O)OCC1CC1 | O=CC([O-])C(=O)OCC1CC1 | 288 |
| O=C[CH]OC(=O)C(O)C(=O)O | O=C[CH-]OC(=O)C(O)C(=O)O | 289 |
| [O]C(C=O)C(=O)OCCl | O=CC([O-])C(=O)OCCl | 298 |
| [O]C(C=O)C(=O)OCC=O | O=CCOC(=O)C([O-])C=O | 300 |
| [O]C(C=O)C(=O)OCCO | O=CC([O-])C(=O)OCCO | 301 |
| [O]C(C=O)C(=O)OCBr | O=CC([O-])C(=O)OCBr | 303 |
| [O]C(C=O)C(=O)OCC(F)(F)F | O=CC([O-])C(=O)OCC(F)(F)F | 306 |
| [O]C(C=O)C(=O)OCF | O=CC([O-])C(=O)OCF | 311 |
| [O]C(C=O)C(=O)OC[N+](=O)[O-] | O=CC([O-])C(=O)OC[N+](=O)[O-] | 314 |
| [O]C(C(=O)OCC=O)C(F)(F)F | O=CCOC(=O)C([O-])C(F)(F)F | 327 |
| [O]C(C=O)C(=O)OCC(=O)O | O=CC([O-])C(=O)OCC(=O)O | 333 |
| [O]C(=O)COC(=O)C(O)C=O | O=CC(O)C(=O)OCC(=O)[O-] | 415 |
| [O]C(=O)C(O)C(=O)OCC=O | O=CCOC(=O)C(O)C(=O)[O-] | 430 |